# Conformers (computed, gas phase, atoms numbered as in the SMILES, hydrogens last, ±0.1 kcal/mol)

## CN(C)[C@]1(Cl)CCCC[C@@H](B(O)O)C1

conformer: shape | relative energy (kcal/mol)
1: C1-N2-C4-Cl5 -66°; C9-C10-B11-O12 4°; C10-B11-O12-H30 1°; C10-B11-O13-H31 -179° | 0.00
2: C1-N2-C4-Cl5 68°; C9-C10-B11-O12 -18°; C10-B11-O12-H30 -177°; C10-B11-O13-H31 178° | 0.58
3: C1-N2-C4-Cl5 68°; C9-C10-B11-O12 -70°; C10-B11-O12-H30 -3°; C10-B11-O13-H31 2° | 0.85
4: C1-N2-C4-Cl5 66°; C9-C10-B11-O12 -6°; C10-B11-O12-H30 -178°; C10-B11-O13-H31 179° | 0.89
5: C1-N2-C4-Cl5 -68°; C9-C10-B11-O12 70°; C10-B11-O12-H30 -179°; C10-B11-O13-H31 178° | 1.66

## C=CO[C@H](/C=C/[N+](=O)[O-])Oc1ccccc1

1: C1-C2-O3-C4 -167°; C2-O3-C4-C5 62°; O3-C4-C5-C6 -133°; C5-C6-N7-O8 -179°; O3-C4-O10-C11 -75° | 0.00
2: C1-C2-O3-C4 -170°; C2-O3-C4-C5 69°; O3-C4-C5-C6 13°; C5-C6-N7-O8 -180°; O3-C4-O10-C11 -74° | 0.36
3: C1-C2-O3-C4 12°; C2-O3-C4-C5 60°; O3-C4-C5-C6 -146°; C5-C6-N7-O8 -178°; O3-C4-O10-C11 -74° | 0.68
4: C1-C2-O3-C4 179°; C2-O3-C4-C5 -170°; O3-C4-C5-C6 15°; C5-C6-N7-O8 -2°; O3-C4-O10-C11 75° | 0.95
5: C1-C2-O3-C4 -163°; C2-O3-C4-C5 64°; O3-C4-C5-C6 111°; C5-C6-N7-O8 0°; O3-C4-O10-C11 -77° | 1.20

## COc1ccc2cc(F)oc2c1

conformer: shape; relative energy (kcal/mol)
1: C1-O2-C3-C4 179°; 0.00
2: C1-O2-C3-C4 0°; 0.53

## O/N=C(/Cc1ccccc1)C1CC1

conformer: shape | relative energy (kcal/mol)
1: H14-O1-N2-C3 180°; N2-C3-C4-C5 -101°; C3-C4-C5-C6 43°; N2-C3-C11-C12 -128° | 0.00
2: H14-O1-N2-C3 178°; N2-C3-C4-C5 -111°; C3-C4-C5-C6 55°; N2-C3-C11-C12 -168° | 0.00

## CSc1cc([C@H](C)[C@H]2C[C@H]3CCNC[C@@H]3N2)ncn1

1: C1-S2-C3-C4 -180°; C4-C5-C6-C7 45°; C5-C6-C8-C9 -64°; C9 on C10 equatorial; N16 on C15 equatorial | 0.00
2: C1-S2-C3-C4 -179°; C4-C5-C6-C7 -121°; C5-C6-C8-C9 -177°; C9 on C10 equatorial; N16 on C15 equatorial | 0.47
3: C1-S2-C3-C4 -179°; C4-C5-C6-C7 34°; C5-C6-C8-C9 -176°; C9 on C10 equatorial; N16 on C15 equatorial; hydrogen bond N16-H···N17 2.27 Å | 0.49
4: C1-S2-C3-C4 -180°; C4-C5-C6-C7 34°; C5-C6-C8-C9 -66°; C9 on C10 equatorial; N16 on C15 equatorial | 1.62

## CSc1cc([C@H](C)[C@H]2C[C@@H]3CCNC[C@@H]3N2)ncn1

1: C1-S2-C3-C4 179°; C4-C5-C6-C7 -128°; C5-C6-C8-C9 -175° | 0.00
2: C1-S2-C3-C4 -180°; C4-C5-C6-C7 -118°; C5-C6-C8-C9 -158° | 0.48
3: C1-S2-C3-C4 -179°; C4-C5-C6-C7 -119°; C5-C6-C8-C9 -177° | 0.51
4: C1-S2-C3-C4 179°; C4-C5-C6-C7 42°; C5-C6-C8-C9 -166° | 1.31
5: C1-S2-C3-C4 -180°; C4-C5-C6-C7 59°; C5-C6-C8-C9 -47° | 1.41